**Electron affinities of radicals (calculated, gas phase, 298.15 K, from a machine-learned potential, ±0.5 kcal/mol)**

radical: anion, electron affinity (kcal/mol)
- O=CCNC(=O)[CH]F: O=CCNC(=O)[CH-]F, 40.5
- O=C[CH]NC(=O)CF: O=C[CH-]NC(=O)CF, 46.7
- O=CC[N]C(=O)CF: O=CC[N-]C(=O)CF, 79.5